# Conformers of C[S@@](=O)CC(=O)OC(=O)Cc1ccco1 (computed, gas phase, atoms numbered as in the SMILES, hydrogens last, ±0.4 kJ/mol)

| conformer | shape | ΔE (kJ/mol) |
| --- | --- | --- |
| 1 | C1-S2-C4-C5 77°; S2-C4-C5-O6 90°; C4-C5-O7-C8 172°; C5-O7-C8-O9 135°; O7-C8-C10-C11 -40° | 0.0 |
| 2 | C1-S2-C4-C5 -59°; S2-C4-C5-O6 87°; C4-C5-O7-C8 -177°; C5-O7-C8-O9 75°; O7-C8-C10-C11 71° | 1.9 |
| 3 | C1-S2-C4-C5 -48°; S2-C4-C5-O6 114°; C4-C5-O7-C8 -37°; C5-O7-C8-O9 -24°; O7-C8-C10-C11 105° | 2.3 |
| 4 | C1-S2-C4-C5 82°; S2-C4-C5-O6 -86°; C4-C5-O7-C8 53°; C5-O7-C8-O9 25°; O7-C8-C10-C11 62° | 4.5 |
| 5 | C1-S2-C4-C5 180°; S2-C4-C5-O6 131°; C4-C5-O7-C8 -43°; C5-O7-C8-O9 -10°; O7-C8-C10-C11 -56° | 10.8 |